**Reaction thermochemistry (calculated, gas phase, 298.15 K, from a machine-learned potential, ±0.03 eV)**

reaction,type,ΔH (eV)
O=CC1CC(c2ccccc2)CO1 + ClCl ⇌ O=CC1CC(c2ccc(Cl)cc2)CO1 + Cl,chlorination of the aromatic ring,-1.267
COc1cccc(C=CCS)c1 + ClCl ⇌ COc1cc(Cl)cc(C=CCS)c1 + Cl,chlorination of the aromatic ring,-1.275
CC(C)C=CC(=O)O + ClCl ⇌ CC(C)(Cl)C=CC(=O)O + Cl,chlorination of a saturated carbon,-1.357
CC(=O)CC(=O)C(C)=O + C#N ⇌ CC(=O)CC(O)(C#N)C(C)=O,addition of hydrogen cyanide to the carbonyl group,-0.599
COC(O)(O)Cc1cccs1 ⇌ COC(O)=Cc1cccs1 + O,loss of water,0.738
CCC(S)C(=O)NCc1ccccc1 + ClCl ⇌ CCC(S)(Cl)C(=O)NCc1ccccc1 + Cl,chlorination of a saturated carbon,-1.248
C1CCC23CCNC2CCOC3SC1 + ClCl ⇌ ClC1CC2NCCC23CCCCSC3O1 + Cl,chlorination of a saturated carbon,-1.379
c1[nH]nc2c1CC2 + ClCl ⇌ ClC1Cc2c[nH]nc21 + Cl,chlorination of a saturated carbon,-1.249
CSCC(=O)c1cccc(Br)c1 + CN ⇌ CN=C(CSC)c1cccc(Br)c1 + O,imine formation with methylamine,0.010
OCSSCC1CO1 + ClCl ⇌ OCSSCC1OC1Cl + Cl,chlorination of a saturated carbon,-1.268
C#CC1CCCCC1C(=O)O + C ⇌ C#C + CC1CCCCC1C(=O)O,exchange of groups with methane,0.261